Conformers of CC#CC(=O)CC(=O)CC (computed, gas phase, atoms numbered as in the SMILES, hydrogens last, ±0.1 kcal/mol)

conformer,shape,relative energy (kcal/mol)
1,C3-C4-C6-C7 -87°; C4-C6-C7-O8 97°; C6-C7-C9-C10 171°,0.00
2,C3-C4-C6-C7 77°; C4-C6-C7-O8 -102°; C6-C7-C9-C10 -171°,0.01
3,C3-C4-C6-C7 174°; C4-C6-C7-O8 -102°; C6-C7-C9-C10 -174°,0.07
4,C3-C4-C6-C7 -69°; C4-C6-C7-O8 -12°; C6-C7-C9-C10 173°,0.84